Bond strengths, calculated (isolated molecules, 298.15 K, ±0.02 eV)

Cc1ccncc1C(F)(F)F:

| bond | radicals formed | bond dissociation enthalpy (eV) |
| --- | --- | --- |
| C-C | [CH3] (methyl radical) + FC(F)(F)c1[c]ccnc1 | 4.545 |
| C-C | Cc1[c]cncc1 + F[C](F)F | 4.749 |
| C-F | Cc1ccncc1[C](F)F + [F] (fluorine atom) | 5.202 |
| C-H | [CH2]c1ccncc1C(F)(F)F + [H] (hydrogen atom) | 3.965 |
| C-H | Cc1[c]cncc1C(F)(F)F + [H] (hydrogen atom) | 4.928 |
| C-H | Cc1c[c]ncc1C(F)(F)F + [H] (hydrogen atom) | 4.670 |
| C-H | Cc1ccn[c]c1C(F)(F)F + [H] (hydrogen atom) | 4.693 |

Cc1ccncc1C(N)=O:

| bond | radicals formed | bond dissociation enthalpy (eV) |
| --- | --- | --- |
| C-C | [CH3] (methyl radical) + NC(=O)c1[c]ccnc1 | 4.403 |
| C-C | Cc1[c]cncc1 + N[C]=O | 4.325 |
| C-N | Cc1ccncc1[C]=O + [NH2] (amino radical) | 4.225 |
| C-H | [CH2]c1ccncc1C(N)=O + [H] (hydrogen atom) | 3.953 |
| C-H | Cc1[c]cncc1C(N)=O + [H] (hydrogen atom) | 4.915 |
| C-H | Cc1c[c]ncc1C(N)=O + [H] (hydrogen atom) | 4.666 |
| C-H | Cc1ccn[c]c1C(N)=O + [H] (hydrogen atom) | 4.543 |
| N-H | Cc1ccncc1C([NH])=O + [H] (hydrogen atom) | 4.820 |

Cc1ccncc1C=O:

| bond | radicals formed | bond dissociation enthalpy (eV) |
| --- | --- | --- |
| C-C | [CH3] (methyl radical) + O=Cc1[c]ccnc1 | 4.528 |
| C-C | Cc1[c]cncc1 + [CH]=O (formyl radical) | 4.263 |
| C-H | [CH2]c1ccncc1C=O + [H] (hydrogen atom) | 3.929 |
| C-H | Cc1[c]cncc1C=O + [H] (hydrogen atom) | 4.921 |
| C-H | Cc1c[c]ncc1C=O + [H] (hydrogen atom) | 4.668 |
| C-H | Cc1ccn[c]c1C=O + [H] (hydrogen atom) | 4.649 |
| C-H | Cc1ccncc1[C]=O + [H] (hydrogen atom) | 3.921 |

Cc1ccncc1Cc1ccccc1:

| bond | radicals formed | bond dissociation enthalpy (eV) |
| --- | --- | --- |
| C-C | [CH3] (methyl radical) + [c]1ccncc1Cc1ccccc1 | 4.525 |
| C-C | Cc1[c]cncc1 + [CH2]c1ccccc1 (benzyl radical) | 3.984 |
| C-C | [CH2]c1cnccc1C + [c]1ccccc1 (phenyl radical) | 3.952 |
| C-H | [CH2]c1ccncc1Cc1ccccc1 + [H] (hydrogen atom) | 3.950 |
| C-H | Cc1[c]cncc1Cc1ccccc1 + [H] (hydrogen atom) | 4.897 |
| C-H | Cc1c[c]ncc1Cc1ccccc1 + [H] (hydrogen atom) | 4.656 |
| C-H | Cc1ccn[c]c1Cc1ccccc1 + [H] (hydrogen atom) | 4.645 |
| C-H | Cc1ccncc1[CH]c1ccccc1 + [H] (hydrogen atom) | 3.650 |
| C-H | Cc1ccncc1Cc1[c]cccc1 + [H] (hydrogen atom) | 4.882 |
| C-H | Cc1ccncc1Cc1c[c]ccc1 + [H] (hydrogen atom) | 4.879 |
| C-H | Cc1ccncc1Cc1cc[c]cc1 + [H] (hydrogen atom) | 4.898 |

Cc1ccncc1F:

| bond | radicals formed | bond dissociation enthalpy (eV) |
| --- | --- | --- |
| C-C | [CH3] (methyl radical) + Fc1[c]ccnc1 | 4.620 |
| C-F | Cc1[c]cncc1 + [F] (fluorine atom) | 5.460 |
| C-H | [CH2]c1ccncc1F + [H] (hydrogen atom) | 3.953 |
| C-H | Cc1[c]cncc1F + [H] (hydrogen atom) | 4.902 |
| C-H | Cc1c[c]ncc1F + [H] (hydrogen atom) | 4.696 |
| C-H | Cc1ccn[c]c1F + [H] (hydrogen atom) | 4.692 |

Cc1ccncc1N:

| bond | radicals formed | bond dissociation enthalpy (eV) |
| --- | --- | --- |
| C-C | [CH3] (methyl radical) + Nc1[c]ccnc1 | 4.524 |
| C-N | Cc1[c]cncc1 + [NH2] (amino radical) | 4.533 |
| C-H | [CH2]c1ccncc1N + [H] (hydrogen atom) | 3.911 |
| C-H | Cc1[c]cncc1N + [H] (hydrogen atom) | 4.888 |
| C-H | Cc1c[c]ncc1N + [H] (hydrogen atom) | 4.692 |
| C-H | Cc1ccn[c]c1N + [H] (hydrogen atom) | 4.613 |
| N-H | Cc1ccncc1[NH] + [H] (hydrogen atom) | 3.911 |

Cc1ccncc1N(C)C:

| bond | radicals formed | bond dissociation enthalpy (eV) |
| --- | --- | --- |
| C-C | [CH3] (methyl radical) + CN(C)c1[c]ccnc1 | 4.374 |
| C-N | Cc1[c]cncc1 + C[N]C | 4.045 |
| C-N | C[N]c1cnccc1C + [CH3] (methyl radical) | 2.954 |
| C-H | [CH2]c1ccncc1N(C)C + [H] (hydrogen atom) | 3.900 |
| C-H | Cc1[c]cncc1N(C)C + [H] (hydrogen atom) | 4.869 |
| C-H | Cc1c[c]ncc1N(C)C + [H] (hydrogen atom) | 4.670 |
| C-H | Cc1ccn[c]c1N(C)C + [H] (hydrogen atom) | 4.569 |
| C-H | [CH2]N(C)c1cnccc1C + [H] (hydrogen atom) | 3.984 |

Cc1ccncc1S:

| bond | radicals formed | bond dissociation enthalpy (eV) |
| --- | --- | --- |
| C-C | [CH3] (methyl radical) + Sc1[c]ccnc1 | 4.518 |
| C-S | Cc1[c]cncc1 + [SH] (sulfanyl radical) | 3.817 |
| C-H | [CH2]c1ccncc1S + [H] (hydrogen atom) | 3.910 |
| C-H | Cc1[c]cncc1S + [H] (hydrogen atom) | 4.891 |
| C-H | Cc1c[c]ncc1S + [H] (hydrogen atom) | 4.652 |
| C-H | Cc1ccn[c]c1S + [H] (hydrogen atom) | 4.605 |
| S-H | Cc1ccncc1[S] + [H] (hydrogen atom) | 3.471 |